**Geometry (calculated, isolated molecules, Å, at the energy minimum)**

**C#C[C@H]1C[C@@H](C=C)CO1, C8H10O**

Rotational constants (GHz): 2.656, 1.208, 1.026

19
C#C[C@H]1C[C@@H](C=C)CO1 C8H10O
H 1.49 0.77 -0.75
H -1.49 3.76 -0.25
O -1.41 -0.53 -1.47
C -0.45 0.48 -1.73
H 1.37 -0.66 -1.78
C 0.32 -0.89 0.11
H -0.37 0.58 -2.81
H 0.71 -1.90 0.03
C -1.20 2.83 -0.67
C 1.34 -1.01 2.40
C 0.83 -0.04 -1.07
H 1.65 -2.03 2.24
H -1.66 -1.88 0.03
H 0.38 0.70 1.63
C 0.68 -0.33 1.45
C -0.87 1.78 -1.16
H 1.57 -0.55 3.35
H -1.69 -0.18 0.55
C -1.21 -0.90 -0.11

**C#C[C@H]1C[C@H](C=O)CO1, C7H8O2**

Rotational constants (GHz): 4.180, 1.032, 0.970

17
C#C[C@H]1C[C@H](C=O)CO1 C7H8O2
H -4.18 0.41 -0.77
C 0.81 -0.83 0.11
C -0.08 -0.06 1.10
O 2.74 -0.19 1.41
C -3.18 0.60 -0.48
C 2.28 -0.71 0.43
H -0.59 2.05 0.75
O 0.20 1.17 -0.90
H -0.88 -0.68 1.51
H 0.58 -1.90 0.07
H 2.95 -1.15 -0.33
H 0.52 0.32 1.91
C -2.04 0.84 -0.16
H 1.36 -0.15 -1.92
H -0.34 -0.64 -1.72
C -0.65 1.09 0.24
C 0.51 -0.17 -1.24

**C#C[C@H]1C[C@H](CO)CO1, C7H10O2**

Rotational constants (GHz): 3.846, 1.053, 1.046

19
C#C[C@H]1C[C@H](CO)CO1 C7H10O2
C -0.27 1.05 -0.18
H -0.54 1.10 2.65
O 0.91 -1.02 -0.36
O 1.22 0.26 2.16
C 0.47 0.14 -2.40
C 0.17 0.03 -3.56
H -0.51 -0.66 2.83
H 0.17 1.90 0.33
C -0.19 0.17 2.20
H -1.06 -1.58 -0.65
H -1.05 1.40 -0.86
H 1.54 -0.40 1.54
H 1.79 0.74 -0.88
C -0.39 -1.30 0.16
C 0.81 0.27 -0.98
H -0.09 -0.06 -4.59
C -0.81 0.01 0.81
H -0.29 -2.13 0.85
H -1.90 0.07 0.91

**C#C[C@H]1C[C@@H](F)CO1, C6H7FO**

Rotational constants (GHz): 2.908, 1.938, 1.580

15
C#C[C@H]1C[C@@H](F)CO1 C6H7FO
C -1.40 -0.18 -0.00
C 0.95 -0.61 0.08
H -0.53 -1.95 0.86
H -2.33 -0.73 -0.07
H -0.35 -0.50 1.87
C -0.71 0.01 -1.36
O 0.54 -0.67 -1.28
C 1.54 0.69 0.41
F -1.71 1.07 0.53
H 1.69 -1.39 0.23
C 2.02 1.77 0.68
C -0.35 -0.88 0.85
H -0.56 1.08 -1.52
H -1.25 -0.42 -2.19
H 2.44 2.71 0.91

**C#C[C@H]1C[C@H](N)CO1, C6H9NO**

Rotational constants (GHz): 5.083, 1.381, 1.274

17
C#C[C@H]1C[C@H](N)CO1 C6H9NO
H -0.05 0.02 -1.75
N 2.31 -0.14 0.71
H 1.90 -0.77 1.38
H -0.86 -1.81 0.41
H 1.68 1.26 -0.71
C 0.33 -0.46 -0.85
C 0.23 1.10 0.91
H 0.69 1.53 1.79
H -4.13 0.22 -1.31
H 2.90 -0.69 0.10
C -3.19 -0.06 -0.90
H 0.86 -1.36 -1.15
O -0.55 -0.02 1.31
C -0.83 -0.76 0.13
H -0.40 1.84 0.41
C -2.13 -0.38 -0.43
C 1.24 0.50 -0.06

**C#C[C@H]1C[C@@H](N)CO1, C6H9NO**

Rotational constants (GHz): 2.862, 1.962, 1.596

17
C#C[C@H]1C[C@@H](N)CO1 C6H9NO
O -1.77 -0.27 0.10
N 1.37 1.00 0.97
C 0.02 0.75 -2.67
H 1.29 -1.38 -0.23
H 0.05 -2.13 0.80
H 1.36 1.28 -0.00
C -0.35 0.01 -1.80
H -1.27 -1.77 -1.16
H -1.64 0.75 1.86
H 0.34 1.41 -3.44
H 2.28 0.61 1.17
C -0.80 -0.89 -0.72
C -1.05 0.62 0.96
H 0.43 -0.33 2.23
C 0.33 -1.23 0.26
C 0.33 -0.01 1.20
H -0.93 1.59 0.47